A distorted molecule, computed positions (Å), relaxed positions (Å), forces (kJ/mol/Å, ±0.9) and work on the way back, half of force times distance (kJ/mol). Atoms in the order of the SMILES, hydrogens last

**C[Si](C)(C)NC(=O)Nc1ccc(Cl)cc1**

atom x y z x0 y0 z0 Fx Fy Fz work
C1 2.940 -2.595 1.898 2.895 -2.484 1.866 -117.7 552.7 -632.9 43.4
Si2 1.348 -1.412 1.960 1.323 -1.489 1.980 35.7 -387.2 189.8 16.4
C3 -0.090 -2.557 2.432 -0.121 -2.576 2.401 -68.4 -115.2 -210.4 5.4
C4 1.454 -0.175 3.275 1.503 -0.103 3.201 232.1 237.8 -388.3 28.6
N5 1.152 -0.874 0.372 1.138 -0.840 0.351 -151.0 204.3 -146.8 6.1
C6 0.115 -0.038 -0.022 0.078 -0.037 0.018 -186.5 -48.8 231.1 8.0
O7 -0.771 0.269 0.763 -0.771 0.267 0.839 45.0 2.2 75.0 2.8
N8 -0.039 0.347 -1.305 0.060 0.386 -1.293 822.1 -590.5 79.6 29.7
C9 -0.825 1.129 -1.849 -0.894 1.197 -1.924 -826.1 839.2 -585.1 79.0
C10 -0.765 1.460 -3.360 -0.748 1.395 -3.299 298.5 -364.3 489.2 29.3
C11 -1.652 2.193 -4.009 -1.636 2.192 -4.004 -60.8 96.5 -151.8 -0.9
C12 -2.685 2.787 -3.331 -2.685 2.799 -3.327 -155.7 46.1 157.0 0.6
Cl13 -3.793 3.787 -4.259 -3.803 3.797 -4.197 20.5 -28.6 42.6 1.1
C14 -2.870 2.575 -1.942 -2.842 2.612 -1.963 11.3 139.5 -7.7 2.8
C15 -1.896 1.859 -1.192 -1.952 1.813 -1.254 38.7 -101.3 -308.3 10.8
H16 3.763 -1.831 1.548 3.749 -1.856 1.607 -104.7 -162.7 69.4 4.8
H17 3.093 -2.885 2.803 3.116 -2.956 2.824 117.3 -228.3 514.0 14.9
H18 2.766 -3.302 1.094 2.815 -3.277 1.121 22.6 -40.4 36.3 0.5
H19 -1.047 -2.013 2.310 -1.049 -2.009 2.344 39.9 -15.7 38.3 0.6
H20 -0.219 -3.460 1.661 -0.191 -3.422 1.717 51.7 166.7 159.0 8.3
H21 -0.002 -2.970 3.443 -0.022 -2.969 3.414 -3.3 12.6 -23.4 0.4
H22 0.622 0.457 3.167 0.614 0.526 3.191 -116.2 96.7 3.7 3.8
H23 1.602 -0.414 4.230 1.636 -0.495 4.211 28.6 -150.0 353.8 3.2
H24 2.376 0.463 3.016 2.367 0.519 2.966 -117.3 -53.6 27.6 -1.7
H25 1.780 -1.043 -0.347 1.815 -1.047 -0.365 155.0 -59.8 -106.6 3.8
H26 0.728 0.009 -1.915 0.788 0.042 -1.893 -74.8 28.9 39.9 -1.3
H27 0.083 0.904 -3.783 0.070 0.920 -3.825 -42.0 50.1 -59.1 1.9
H28 -1.553 2.351 -5.076 -1.516 2.341 -5.066 0.1 -0.1 5.0 0.0
H29 -3.704 3.145 -1.382 -3.661 3.092 -1.448 136.3 -118.0 -104.2 9.5
H30 -2.104 1.607 -0.221 -2.073 1.664 -0.195 -31.1 -8.8 213.0 2.0

Sum of the work: 313.9 kJ/mol. Energy above the relaxed shape: 310.6 kJ/mol